Distorted molecules, computed positions (Å) and forces (eV/Å, ±0.009). Atoms in the order of the SMILES, hydrogens last

# CC(=O)CC1=CC1

Energy above the relaxed shape: 0.294 eV

atom x y z Fx Fy Fz
C1 -1.534 -0.297 1.439 0.007 -0.020 0.020
C2 -1.575 0.351 0.082 -0.018 0.020 -0.048
O3 -2.577 0.374 -0.595 0.020 -0.009 0.024
C4 -0.291 1.000 -0.406 -0.021 -0.059 -0.047
C5 0.814 0.029 -0.554 -1.043 0.234 0.762
C6 1.311 -1.159 -0.428 -0.653 -0.801 0.814
C7 2.202 -0.135 -0.957 0.993 -0.098 -4.937
H8 -0.695 -0.988 1.507 -0.011 0.006 -0.003
H9 -2.469 -0.813 1.630 -0.008 0.007 0.002
H10 -1.378 0.472 2.198 0.000 0.001 0.001
H11 -0.492 1.485 -1.360 -0.007 0.025 -0.019
H12 0.016 1.775 0.302 0.013 -0.005 0.000
H13 1.215 -2.184 -0.122 -0.018 0.013 -0.050
H14 2.392 -0.175 -2.136 -0.203 0.163 2.286
H15 3.046 0.270 -0.491 0.949 0.523 1.193

Bond to hydrogen, length, relaxed length, force on H away from its neighbour:
C1–H8 1.089 1.089 -0.012
C1–H9 1.085 1.085 0.004
C1–H10 1.092 1.092 0.001
C4–H11 1.089 1.089 0.029
C4–H12 1.094 1.094 0.000
C6–H13 1.074 1.074 -0.025
C7–H14 1.195 1.086 -2.293
C7–H15 1.046 1.086 1.500

# COC(=O)/C=C/[Si](C)(C)C

Energy above the relaxed shape: 2.249 eV

atom x y z Fx Fy Fz
C1 1.457 3.715 -2.504 7.300 1.034 4.927
O2 1.573 2.513 -1.684 -2.887 0.343 -1.037
C3 0.251 2.132 -1.275 4.035 -0.672 1.020
O4 -0.721 2.783 -1.452 -0.825 0.210 -0.377
C5 0.476 0.864 -0.512 -0.768 -1.058 0.060
C6 -0.604 0.162 -0.076 3.017 -0.757 0.230
Si7 -0.554 -1.484 0.834 -1.237 1.459 0.877
C8 1.205 -2.071 1.001 0.746 3.104 -1.183
C9 -1.298 -1.042 2.505 7.904 -1.500 2.143
C10 -1.698 -2.705 -0.006 0.207 1.357 1.657
H11 1.263 4.516 -1.792 -0.513 0.183 -0.319
H12 0.815 3.694 -3.240 -3.123 -0.508 -3.797
H13 2.608 3.940 -2.783 -2.812 -0.690 -0.031
H14 1.520 0.470 -0.398 -1.134 0.642 -0.383
H15 -1.500 0.665 -0.133 -2.163 0.970 -0.480
H16 1.203 -2.979 1.527 0.574 -1.198 0.640
H17 1.910 -1.234 1.445 -1.495 -1.866 -0.571
H18 1.516 -2.165 -0.068 0.130 -0.430 0.816
H19 -0.501 -0.218 3.024 -2.037 -2.051 -1.357
H20 -2.185 -0.672 2.654 -4.981 1.972 0.298
H21 -1.166 -1.951 3.211 -0.305 1.254 -1.008
H22 -2.721 -2.365 -0.057 -0.210 0.377 -0.060
H23 -1.273 -2.718 -0.961 0.328 -1.203 -1.629
H24 -1.696 -3.561 0.642 0.248 -0.974 -0.436

Bond to hydrogen, length, relaxed length, force on H away from its neighbour:
C1–H11 1.089 1.086 0.017
C1–H12 0.977 1.087 4.924
C1–H13 1.206 1.084 -2.806
C5–H14 1.122 1.082 -1.320
C6–H15 1.029 1.089 2.384
C8–H16 1.049 1.092 1.356
C8–H17 1.181 1.090 -2.430
C8–H18 1.117 1.090 -0.708
C9–H19 1.258 1.091 -3.193
C9–H20 0.973 1.090 5.339
C9–H21 1.159 1.091 -1.633
C10–H22 1.079 1.092 0.321
C10–H23 1.045 1.090 1.636
C10–H24 1.074 1.091 0.514

# CC(C)/C=C\[C@@H](C=O)CN

Energy above the relaxed shape: 1.777 eV

atom x y z Fx Fy Fz
C1 -0.612 -0.018 -2.932 1.650 -1.878 -2.940
C2 -1.097 0.016 -1.519 1.365 0.543 0.515
C3 -2.584 -0.040 -1.441 -2.085 -1.750 1.343
C4 -0.442 -1.087 -0.694 1.965 3.793 3.106
C5 0.388 -0.866 0.423 -2.332 2.529 -4.172
C6 0.875 0.503 0.957 -3.030 -1.585 0.060
C7 -0.236 0.931 1.932 4.234 1.376 4.429
O8 0.045 1.291 3.128 -1.291 -1.291 -3.944
C9 2.192 0.443 1.569 4.016 -1.462 1.130
N10 2.362 -0.608 2.685 -8.367 1.947 -3.895
H11 -0.857 -1.069 -3.367 0.410 1.609 0.517
H12 -1.069 0.702 -3.649 0.037 -0.298 0.837
H13 0.547 0.098 -3.097 -2.131 -0.201 0.745
H14 -0.760 0.979 -1.141 -0.054 0.121 0.414
H15 -3.133 0.674 -2.067 0.400 0.156 0.323
H16 -2.928 -1.055 -1.818 0.321 0.974 0.454
H17 -2.947 0.009 -0.334 0.526 0.110 -1.964
H18 -0.691 -2.060 -0.884 -0.643 -2.417 -0.707
H19 0.719 -1.682 0.914 1.128 -2.455 1.698
H20 0.853 1.228 0.165 0.086 0.389 -0.535
H21 -1.208 0.942 1.574 -2.162 0.000 -0.655
H22 2.515 1.431 1.941 -0.266 -0.255 -0.215
H23 2.966 0.107 0.795 -1.115 0.660 0.803
H24 1.823 -0.272 3.449 -0.200 0.103 0.784
H25 3.218 -0.714 2.904 7.539 -0.720 1.868

Bond to hydrogen, length, relaxed length, force on H away from its neighbour:
C1–H11 1.164 1.092 -1.733
C1–H12 1.114 1.089 -0.746
C1–H13 1.176 1.089 -2.224
C2–H14 1.088 1.091 0.234
C3–H15 1.097 1.090 -0.283
C3–H16 1.136 1.092 -1.118
C3–H17 1.166 1.089 -2.024
C4–H18 1.022 1.087 2.589
C5–H19 1.008 1.083 3.184
C6–H20 1.074 1.095 0.655
C7–H21 1.036 1.105 2.255
C9–H22 1.104 1.095 -0.378
C9–H23 1.145 1.089 -1.490
N10–H24 0.994 1.011 0.746
N10–H25 0.890 1.011 7.797

# CS(=O)(=O)[C@@H]1C(=O)NC(=O)[C@@H]1[C@H]1CO1

Energy above the relaxed shape: 1.518 eV

atom x y z Fx Fy Fz
C1 2.233 0.712 -2.133 -0.012 0.006 0.004
S2 1.516 0.588 -0.529 -0.023 -0.217 0.036
O3 2.432 -0.114 0.315 0.047 0.046 0.011
O4 1.011 1.874 -0.138 -0.036 0.072 -0.005
C5 0.070 -0.465 -0.758 1.045 -0.551 -0.071
C6 -0.871 0.216 -1.747 4.416 -2.592 -0.613
O7 -0.713 0.325 -2.938 -0.620 0.407 -0.057
N8 -1.786 0.600 -0.943 -10.103 7.946 -5.516
C9 -1.904 0.405 0.326 2.005 -2.248 3.873
O10 -2.686 0.805 1.144 -0.420 0.395 -0.487
C11 -0.762 -0.585 0.535 0.468 -0.493 0.986
C12 -0.105 -0.439 1.881 0.041 -0.097 -0.078
C13 -0.734 -1.079 3.031 0.000 0.003 -0.022
O14 0.432 -1.642 2.419 0.030 -0.019 0.066
H15 3.114 1.332 -1.987 0.016 0.014 -0.007
H16 1.532 1.173 -2.820 0.000 0.005 -0.007
H17 2.521 -0.281 -2.466 0.002 -0.012 0.004
H18 0.427 -1.416 -1.144 0.076 -0.038 0.064
H19 -2.633 1.306 -1.438 3.039 -2.597 1.789
H20 -1.226 -1.576 0.525 0.025 -0.022 0.010
H21 0.500 0.443 2.042 0.002 -0.001 0.005
H22 -1.648 -1.642 2.889 0.000 -0.003 0.003
H23 -0.578 -0.660 4.015 0.003 0.000 0.013

Bond to hydrogen, length, relaxed length, force on H away from its neighbour:
C1–H15 1.087 1.087 0.020
C1–H16 1.084 1.084 0.007
C1–H17 1.086 1.086 0.010
C5–H18 1.087 1.087 0.035
N8–H19 1.209 1.008 -4.379
C11–H20 1.094 1.094 0.009
C12–H21 1.082 1.082 0.001
C13–H22 1.083 1.083 0.001
C13–H23 1.081 1.081 0.012

# C#C[C@@H](C=C)OC/C=C\NC(C)=O

Energy above the relaxed shape: 10.313 eV

atom x y z Fx Fy Fz
C1 -1.955 -1.862 -1.145 -3.688 -10.955 -2.094
C2 -1.635 -0.833 -0.870 5.222 12.768 0.630
C3 -0.991 0.614 -0.745 0.872 -6.243 -9.006
C4 -1.731 1.463 -1.578 -5.568 6.817 -5.286
C5 -1.264 2.462 -2.647 -7.688 -3.858 6.213
O6 -1.132 0.682 0.461 2.357 4.879 10.832
C7 -0.022 2.063 0.880 -6.927 -4.456 6.630
C8 1.269 1.638 0.821 1.311 -1.982 -0.325
C9 1.798 0.395 0.919 0.704 0.453 0.563
N10 1.039 -0.814 1.198 7.220 1.776 -1.127
C11 1.944 -1.975 1.127 -10.890 -1.895 2.272
C12 0.836 -3.251 1.299 12.399 -3.657 -8.552
O13 3.068 -2.045 1.291 5.346 0.488 -0.286
H14 -2.317 -2.829 -1.152 -0.407 -1.183 -0.357
H15 0.029 0.625 -1.278 -0.343 -0.563 1.254
H16 -3.068 1.509 -1.359 4.248 -0.163 -0.476
H17 -2.163 3.161 -2.803 2.432 -0.820 -0.741
H18 -0.283 2.321 -2.697 4.137 0.823 -1.333
H19 -0.679 2.164 2.107 2.378 -0.544 -2.834
H20 -0.609 2.774 0.506 -0.917 3.218 -2.660
H21 1.835 2.457 0.590 2.380 1.573 -0.626
H22 2.994 0.432 0.826 -3.076 -1.122 0.310
H23 0.061 -0.774 1.153 -1.420 -0.280 -0.393
H24 1.431 -4.171 1.689 -1.202 1.730 -0.384
H25 0.631 -3.521 0.160 -0.014 0.461 2.357
H26 0.082 -3.038 1.747 -8.863 2.735 5.420

Bond to hydrogen, length, relaxed length, force on H away from its neighbour:
C1–H14 1.033 1.061 1.253
C3–H15 1.151 1.096 -0.890
C4–H16 1.356 1.083 -4.272
C5–H17 1.149 1.079 -2.300
C5–H18 0.992 1.082 4.040
C7–H19 1.395 1.091 -3.651
C7–H20 0.995 1.094 3.840
C8–H21 1.022 1.080 2.720
C9–H22 1.200 1.079 -3.124
N10–H23 0.980 1.008 1.424
C12–H24 1.163 1.086 -2.112
C12–H25 1.188 1.089 -2.361
C12–H26 0.903 1.088 10.740

# NC(=O)c1cc(S)n[nH]1

Energy above the relaxed shape: 0.715 eV

atom x y z Fx Fy Fz
N1 2.256 0.969 0.948 -2.726 -0.241 1.085
C2 0.899 0.810 1.373 2.250 0.613 -0.055
O3 0.417 1.131 2.460 1.171 -0.299 -1.400
C4 0.064 0.185 0.334 -1.212 -0.071 0.611
C5 0.191 -0.280 -0.950 -0.738 -1.091 -0.165
C6 -1.150 -0.851 -1.223 1.584 1.893 1.080
S7 -1.559 -1.512 -2.709 0.682 -0.700 -2.167
N8 -2.049 -0.634 -0.274 2.874 1.042 2.178
N9 -1.201 -0.009 0.747 -1.691 -1.587 -3.383
H10 2.917 1.401 1.556 0.200 0.135 0.195
H11 2.524 0.673 0.030 0.009 0.039 0.069
H12 1.123 -0.342 -1.535 -0.946 -0.004 0.229
H13 -2.797 -1.806 -2.441 -1.010 -0.194 0.375
H14 -1.598 0.216 1.609 -0.448 0.466 1.348

Bond to hydrogen, length, relaxed length, force on H away from its neighbour:
N1–H10 0.997 1.003 0.310
N1–H11 1.001 1.001 -0.072
C5–H12 1.102 1.076 -0.921
S7–H13 1.300 1.337 1.083
N9–H14 0.975 1.006 1.481